**Reaction energies (calculated, gas phase, 298.15 K, from a machine-learned potential, ±2 kJ/mol)**

| reaction | type | reaction enthalpy (kJ/mol) | Gibbs energy of reaction (kJ/mol) |
| --- | --- | --- | --- |
| OCc1coc(Cl)n1 → O=Cc1coc(Cl)n1 + hydrogen, [H][H] | reverse of the hydrogenation of the C=O bond | 72.4 | 37.4 |
| O=Cc1nc(O)oc1Cl + hydrogen chloride, Cl → O=Cc1coc(O)n1 + chlorine, ClCl | reverse of the chlorination of the aromatic ring | 101.1 | 99.2 |
| OC(O)c1cocn1 → O=Cc1cocn1 + water, O | reverse of the hydration of the carbonyl group | 20.2 | -26.4 |
| CN=Cc1nc(-c2ccccc2)co1 + water, O → O=Cc1nc(-c2ccccc2)co1 + methylamine, CN | reverse of the imine formation with methylamine | 20.0 | 14.7 |